Calculated reaction enthalpies from bond strengths (gas phase, 298.15 K, bond dissociation enthalpies in kJ/mol, ±2 kJ/mol)

CC#CC1=NNCC1 + ClCl (chlorine) -> CC#CC1=NNC(Cl)C1 + Cl (hydrogen chloride)
Broken: C-H in CC#CC1=NNCC1 373.1, Cl-Cl in ClCl (chlorine) 242.0
Formed: C-Cl in CC#CC1=NNC(Cl)C1 326.1, H-Cl in Cl (hydrogen chloride) 431.1
ΔH = 615.1 - 757.2 = -142.1 kJ/mol

CC(=O)CC1=NNCC1 + Br (hydrogen bromide) -> CC(=O)Br + CC1=NNCC1
Broken: C-C in CC(=O)CC1=NNCC1 280.1, Br-H in Br (hydrogen bromide) 364.7
Formed: C-Br in CC(=O)Br 290.0, C-H in CC1=NNCC1 357.8
ΔH = 644.8 - 647.8 = -3.0 kJ/mol

CC(=O)NC1=NNCC1 + C (methane) -> CC (ethane) + O=CNC1=NNCC1
Broken: C-C in CC(=O)NC1=NNCC1 370.3, C-H in C (methane) 438.0
Formed: C-C in CC (ethane) 376.5, C-H in O=CNC1=NNCC1 394.6
ΔH = 808.3 - 771.1 = 37.2 kJ/mol